Calculated conformers (isolated molecules, atoms numbered as in the SMILES, hydrogens last, ±0.1 kcal/mol):

N#CCCN(C=O)CC1CC1:

{"conformer": "1", "shape": "C2-C3-C4-N5 64°; C3-C4-N5-C6 78°; C4-N5-C6-O7 0°; C4-N5-C8-C9 -63°; N5-C8-C9-C10 163°", "relative_energy_kcal_per_mol": 0.00}
{"conformer": "2", "shape": "C2-C3-C4-N5 -64°; C3-C4-N5-C6 -70°; C4-N5-C6-O7 4°; C4-N5-C8-C9 -66°; N5-C8-C9-C10 92°", "relative_energy_kcal_per_mol": 0.44}
{"conformer": "3", "shape": "C2-C3-C4-N5 176°; C3-C4-N5-C6 77°; C4-N5-C6-O7 -1°; C4-N5-C8-C9 69°; N5-C8-C9-C10 -158°", "relative_energy_kcal_per_mol": 0.98}
{"conformer": "4", "shape": "C2-C3-C4-N5 -176°; C3-C4-N5-C6 -74°; C4-N5-C6-O7 0°; C4-N5-C8-C9 -64°; N5-C8-C9-C10 -147°", "relative_energy_kcal_per_mol": 1.43}

COC(=O)[C@@H]1CCCC[C@@H]1C(N)=O:

{"conformer": "1", "shape": "C1-O2-C3-O4 0°; O2-C3-C5-C6 -28°; C9-C10-C11-N12 151°; C10-C11-N12-H27 173°; C3 on C5 equatorial; C11 on C10 axial; hydrogen bond N12-H···O4 2.07 Å", "relative_energy_kcal_per_mol": 0.00}
{"conformer": "2", "shape": "C1-O2-C3-O4 0°; O2-C3-C5-C6 -24°; C9-C10-C11-N12 148°; C10-C11-N12-H27 17°; C3 on C5 equatorial; C11 on C10 axial; hydrogen bond N12-H···O4 2.12 Å", "relative_energy_kcal_per_mol": 0.01}
{"conformer": "3", "shape": "C1-O2-C3-O4 2°; O2-C3-C5-C6 -151°; C9-C10-C11-N12 -135°; C10-C11-N12-H27 -6°; C3 on C5 equatorial; C11 on C10 axial; hydrogen bond N12-H···O4 1.97 Å", "relative_energy_kcal_per_mol": 0.39}
{"conformer": "4", "shape": "C1-O2-C3-O4 -4°; O2-C3-C5-C6 -20°; C9-C10-C11-N12 61°; C10-C11-N12-H27 170°; C3 on C5 equatorial; C11 on C10 axial", "relative_energy_kcal_per_mol": 0.39}
{"conformer": "5", "shape": "C1-O2-C3-O4 -3°; O2-C3-C5-C6 140°; C9-C10-C11-N12 11°; C10-C11-N12-H27 -173°; C3 on C5 axial; C11 on C10 equatorial", "relative_energy_kcal_per_mol": 1.34}

CC(C)(C)COC(=O)[C@@H](O)F:

{"conformer": "1", "shape": "C1-C2-C5-O6 62°; C2-C5-O6-C7 -103°; C5-O6-C7-O8 -4°; O6-C7-C9-O10 162°; C7-C9-O10-H24 27°; hydrogen bond O10-H···O8 2.15 Å", "relative_energy_kcal_per_mol": 0.00}
{"conformer": "2", "shape": "C1-C2-C5-O6 61°; C2-C5-O6-C7 -174°; C5-O6-C7-O8 -2°; O6-C7-C9-O10 164°; C7-C9-O10-H24 26°; hydrogen bond O10-H···O8 2.14 Å", "relative_energy_kcal_per_mol": 0.05}
{"conformer": "3", "shape": "C1-C2-C5-O6 60°; C2-C5-O6-C7 106°; C5-O6-C7-O8 -1°; O6-C7-C9-O10 161°; C7-C9-O10-H24 28°; hydrogen bond O10-H···O8 2.14 Å", "relative_energy_kcal_per_mol": 0.48}
{"conformer": "4", "shape": "C1-C2-C5-O6 179°; C2-C5-O6-C7 105°; C5-O6-C7-O8 4°; O6-C7-C9-O10 -39°; C7-C9-O10-H24 41°", "relative_energy_kcal_per_mol": 1.89}

CC(=O)Oc1csc(N)n1:

{"conformer": "1", "shape": "C1-C2-O4-C5 -179°; C2-O4-C5-C6 0°; S7-C8-N9-H15 -33°", "relative_energy_kcal_per_mol": 0.00}
{"conformer": "2", "shape": "C1-C2-O4-C5 -173°; C2-O4-C5-C6 -107°; S7-C8-N9-H15 165°", "relative_energy_kcal_per_mol": 0.84}
{"conformer": "3", "shape": "C1-C2-O4-C5 7°; C2-O4-C5-C6 -117°; S7-C8-N9-H15 -30°", "relative_energy_kcal_per_mol": 3.43}

C#CCOC(=O)OCNC(C)=O:

{"conformer": "1", "shape": "C2-C3-O4-C5 79°; C3-O4-C5-O6 4°; O4-C5-O7-C8 -179°; C5-O7-C8-N9 -68°; O7-C8-N9-C10 -92°", "relative_energy_kcal_per_mol": 0.00}
{"conformer": "2", "shape": "C2-C3-O4-C5 80°; C3-O4-C5-O6 3°; O4-C5-O7-C8 179°; C5-O7-C8-N9 68°; O7-C8-N9-C10 92°", "relative_energy_kcal_per_mol": 0.14}
{"conformer": "3", "shape": "C2-C3-O4-C5 82°; C3-O4-C5-O6 3°; O4-C5-O7-C8 -177°; C5-O7-C8-N9 71°; O7-C8-N9-C10 74°", "relative_energy_kcal_per_mol": 1.78}
{"conformer": "4", "shape": "C2-C3-O4-C5 -177°; C3-O4-C5-O6 0°; O4-C5-O7-C8 -178°; C5-O7-C8-N9 72°; O7-C8-N9-C10 75°", "relative_energy_kcal_per_mol": 1.99}
{"conformer": "5", "shape": "C2-C3-O4-C5 -81°; C3-O4-C5-O6 -3°; O4-C5-O7-C8 179°; C5-O7-C8-N9 -180°; O7-C8-N9-C10 -76°", "relative_energy_kcal_per_mol": 3.68}

CP(C)[C@@H](C[N+](=O)[O-])c1nnon1:

{"conformer": "1", "shape": "C1-P2-C4-C5 -82°; P2-C4-C5-N6 -172°; C4-C5-N6-O7 -172°; P2-C4-C9-N10 -93°", "relative_energy_kcal_per_mol": 0.00}
{"conformer": "2", "shape": "C1-P2-C4-C5 166°; P2-C4-C5-N6 -66°; C4-C5-N6-O7 143°; P2-C4-C9-N10 76°", "relative_energy_kcal_per_mol": 1.14}
{"conformer": "3", "shape": "C1-P2-C4-C5 180°; P2-C4-C5-N6 -173°; C4-C5-N6-O7 6°; P2-C4-C9-N10 91°", "relative_energy_kcal_per_mol": 1.19}
{"conformer": "4", "shape": "C1-P2-C4-C5 81°; P2-C4-C5-N6 -168°; C4-C5-N6-O7 99°; P2-C4-C9-N10 -68°", "relative_energy_kcal_per_mol": 1.61}
{"conformer": "5", "shape": "C1-P2-C4-C5 168°; P2-C4-C5-N6 -82°; C4-C5-N6-O7 -42°; P2-C4-C9-N10 81°", "relative_energy_kcal_per_mol": 1.90}